## Computed electron affinities of radicals (isolated molecules, 298.15 K, machine-learned potential, ±0.4 kcal/mol)

| radical | anion | electron affinity (kcal/mol) |
| --- | --- | --- |
| CCC([O])=CN(C)C | CCC([O-])=CN(C)C | 27.0 |
| [NH]C(=N)CC1CC1 | N=C([NH-])CC1CC1 | 48.7 |
| O=C(O)[CH]P | O=C(O)[CH-]P | 49.7 |
| [O]C(=O)CP | O=C([O-])CP | 82.2 |
| [O]B(O)C(=O)CC=O | O=CCC(=O)B([O-])O | 82.3 |
| O=C[CH]C(=O)B(O)O | O=C[CH-]C(=O)B(O)O | 83.0 |